# Reaction enthalpies from bond strengths (calculated, gas phase, 298.15 K, bond dissociation enthalpies in kJ/mol, ±2 kJ/mol)

CCN1CCOC(C(C)C)C1 + hydrogen chloride, Cl → CCN1CCOC(C(C)Cl)C1 + methane, C; broken C-C in CCN1CCOC(C(C)C)C1 371.8, Cl-H in hydrogen chloride, Cl 431.1; formed C-Cl in CCN1CCOC(C(C)Cl)C1 358.4, C-H in methane, C 438.0; ΔH 802.9 - 796.4 = 6.5 kJ/mol

CCN1CCOC(C(N)=O)C1 + ammonia, N → CCN1CCOC(N)C1 + formamide, NC=O; broken C-C in CCN1CCOC(C(N)=O)C1 365.3, N-H in ammonia, N 448.6; formed C-N in CCN1CCOC(N)C1 380.7, C-H in formamide, NC=O 392.6; ΔH 813.9 - 773.3 = 40.6 kJ/mol